Calculated positions (bohr) and forces (hartree/bohr, ±0.00018), distorted molecules. Atoms in the order of the SMILES, hydrogens last

C=CNC(=S)NOC(C)=O

Energy above the relaxed shape: 0.2264 hartree

atom x y z Fx Fy Fz
C1 -6.505 -0.859 1.047 0.1142 0.0403 -0.1794
C2 -4.245 -1.062 2.030 -0.3020 -0.0443 0.2113
N3 -2.298 -1.326 1.120 0.3928 -0.0117 -0.1762
C4 0.074 -2.002 2.463 -0.0605 0.0203 -0.0917
S5 0.251 -3.053 5.197 0.0065 -0.0149 0.0530
N6 2.096 -2.303 0.712 0.0536 0.0334 0.0303
O7 2.198 -0.379 -1.449 -0.0251 -0.0394 0.0260
C8 3.997 1.280 -1.286 0.0624 0.0741 0.0863
C9 3.569 3.166 -3.487 0.2158 -0.0858 -0.0083
O10 5.651 1.593 0.622 -0.0900 -0.0308 -0.1043
H11 -8.088 -0.551 1.725 -0.1451 0.0181 0.0779
H12 -6.397 -0.024 -1.214 -0.0069 -0.0252 0.0582
H13 -4.511 -2.229 3.931 0.0161 0.0361 -0.0214
H14 -1.760 -0.655 -0.793 -0.0249 -0.0185 0.0507
H15 3.695 -1.652 1.868 -0.0243 -0.0190 -0.0313
H16 2.030 4.055 -3.753 -0.1159 0.0572 -0.0088
H17 5.390 4.479 -3.366 -0.0461 -0.0207 -0.0019
H18 4.141 1.864 -5.232 -0.0206 0.0307 0.0293

C=CO[C@H](/C=C/CCl)c1ccc([N+](=O)[O-])cc1

Energy above the relaxed shape: 0.2430 hartree

atom x y z Fx Fy Fz
C1 4.612 -1.921 3.985 -0.0356 0.0604 -0.0501
C2 2.664 -3.451 3.869 -0.0361 -0.0641 0.0632
O3 0.032 -3.170 3.531 0.0467 0.0818 -0.0406
C4 -0.223 -0.516 2.407 -0.1213 -0.1634 -0.1421
C5 -3.005 0.092 2.412 0.0231 -0.2041 -0.1287
C6 -4.461 1.491 3.537 0.0206 0.1351 0.0915
C7 -7.050 1.715 3.448 -0.0743 0.0003 -0.0746
Cl8 -8.005 4.560 1.608 0.0060 -0.0062 0.0118
C9 0.522 -0.265 -0.485 0.0162 0.0790 0.0723
C10 1.191 2.128 -1.570 -0.0785 0.0407 0.2239
C11 2.008 2.562 -3.739 0.0401 -0.0192 -0.1136
C12 2.349 0.460 -5.231 0.0129 -0.0019 -0.0338
N13 3.443 0.780 -8.006 -0.0533 -0.0275 0.1308
O14 3.653 -1.050 -9.140 0.0101 -0.1093 -0.0695
O15 4.009 2.775 -8.599 0.0310 0.1279 -0.0326
C16 1.876 -1.847 -4.264 0.0170 -0.0728 -0.1123
C17 1.076 -2.200 -1.850 -0.0110 -0.0789 -0.0182
H18 4.515 -0.042 3.039 0.0037 -0.0143 0.0130
H19 6.318 -2.459 4.709 0.0384 -0.0189 0.0152
H20 2.803 -5.253 4.957 0.0042 0.0098 -0.0179
H21 0.244 0.882 3.254 0.1012 0.1597 0.1254
H22 -4.263 -1.652 1.060 0.0391 0.0492 0.0371
H23 -3.434 3.090 4.535 -0.0165 -0.0151 0.0010
H24 -8.079 0.289 2.347 0.0139 -0.0040 0.0020
H25 -8.017 1.804 5.100 -0.0211 0.0119 0.0541
H26 0.916 3.898 -0.047 0.0072 -0.0447 -0.0446
H27 2.552 4.233 -4.453 0.0143 0.0619 -0.0185
H28 2.049 -3.541 -5.940 -0.0019 0.0446 0.0588
H29 0.640 -3.996 -1.054 0.0040 -0.0179 -0.0030

N#C[C@H]1C(=O)N[C@@H]1O

Energy above the relaxed shape: 0.0244 hartree

atom x y z Fx Fy Fz
N1 -2.407 5.103 1.694 0.0006 0.0003 0.0006
C2 -2.011 3.064 1.014 -0.0050 0.0023 -0.0032
C3 -1.427 0.519 0.189 0.0164 0.0139 0.0103
C4 -0.236 0.281 -2.487 0.0042 -0.0009 0.0106
O5 -0.830 0.907 -4.570 -0.0012 -0.0019 0.0001
N6 1.834 -0.925 -1.496 0.0110 0.0119 0.0234
C7 1.256 -0.477 1.273 -0.1188 -0.1368 -0.1128
O8 1.028 -2.843 2.544 0.0163 0.0254 0.0136
H9 -3.027 -0.739 0.483 0.0039 -0.0021 0.0035
H10 3.519 -1.309 -2.292 0.0007 0.0012 -0.0032
H11 2.277 0.687 2.206 0.0714 0.0768 0.0642
H12 0.163 -4.112 1.573 0.0004 0.0099 -0.0072

C[C@H](O)[C@@H](O)[S@@](C)=O

Energy above the relaxed shape: 0.0476 hartree

atom x y z Fx Fy Fz
C1 -0.936 1.249 -4.518 0.1047 0.0996 0.0763
C2 -1.074 -0.365 -2.211 0.0179 -0.0318 -0.0084
O3 -3.507 -0.158 -1.214 -0.0132 -0.0206 0.0097
C4 0.758 0.272 -0.060 0.0443 0.0391 -0.0345
O5 0.004 2.498 1.153 -0.0018 0.0006 0.0021
S6 1.007 -2.357 2.014 0.0892 -0.0264 -0.0773
C7 2.492 -0.928 4.426 0.0135 0.0122 0.0650
O8 -1.525 -2.992 2.518 -0.0988 -0.0236 0.0394
H9 -2.219 0.833 -5.780 -0.0649 -0.0242 -0.0666
H10 1.101 1.348 -5.316 -0.0355 -0.0100 0.0091
H11 -1.209 3.400 -3.834 -0.0003 -0.0459 -0.0178
H12 -0.511 -2.305 -2.919 -0.0142 0.0094 0.0137
H13 -3.591 -1.480 0.107 -0.0027 0.0140 -0.0094
H14 2.725 0.672 -0.942 -0.0273 -0.0107 0.0170
H15 -1.808 2.550 0.950 -0.0026 0.0003 0.0012
H16 1.277 0.592 5.026 0.0024 0.0134 0.0046
H17 2.663 -2.224 6.074 -0.0046 0.0023 -0.0148
H18 4.428 -0.334 4.033 -0.0061 0.0023 -0.0092